Calculated electron affinities of radicals (gas phase, 298.15 K, ±0.018 eV)

radical: anion; electron affinity (eV)
- [O]CCC(=O)Cl: O=C(Cl)CC[O-]; 2.534
- O=C(Cl)[CH]C1CO1: O=C(Cl)[CH-]C1CO1; 2.772
- O=C(Cl)[CH]CO: O=C(Cl)[CH-]CO; 2.801
- O=C(Cl)[CH]Br: O=C(Cl)[CH-]Br; 2.849
- O=C(Cl)[CH]CF: O=C(Cl)[CH-]CF; 2.938
- O=C(Cl)[CH]B(O)O: O=C(Cl)[CH-]B(O)O; 3.217
- [O]B(O)CC(=O)Cl: O=C(Cl)CB([O-])O; 3.716